## Computed proton affinities of O=C(O)CNC(=O)NB(O)O (gas phase, 298.15 K, ±0.5 kcal/mol)

{"ion_formed": "O=C(O)CNC(=[OH+])NB(O)O", "atom": "O", "proton_affinity_kcal_per_mol": 215.5}
{"ion_formed": "O=C(O)CNC(=O)NB(O)[OH2+]", "atom": "O", "proton_affinity_kcal_per_mol": 171.8}